Electron affinities of radicals, computed (gas phase, 298.15 K, from a machine-learned potential, ±2 kJ/mol)

radical	anion	electron affinity (kJ/mol)
CC(=O)OC=CC1CC1C[NH]	CC(=O)OC=CC1CC1C[NH-]	98.9
N[C](C(=O)NC[N+](=O)[O-])C1CC1	N[C-](C(=O)NC[N+](=O)[O-])C1CC1	148.9
[CH2]C(=O)OC=CC1CC1CN	[CH2-]C(=O)OC=CC1CC1CN	211.0
[O]N=COc1nnsn1	[O-]N=COc1nnsn1	211.7
[O]CC=CC=Cc1ccncc1	[O-]CC=CC=Cc1ccncc1	230.7
CP(C)C1CCCCCC1[N]C(=O)N1CCCC1	CP(C)C1CCCCCC1[N-]C(=O)N1CCCC1	252.6
NC(C(=O)[N]C[N+](=O)[O-])C1CC1	NC(C(=O)[N-]C[N+](=O)[O-])C1CC1	355.8